**Calculated bonds broken and formed (isolated molecules, 298.15 K, bond dissociation enthalpies in kJ/mol, ±3 kJ/mol)**

OC1CCCC(c2ccccc2)N1 + BrBr (bromine) → Brc1ccccc1 (bromobenzene) + OC1CCCC(Br)N1
Broken: C-C in OC1CCCC(c2ccccc2)N1 404, Br-Br in BrBr (bromine) 192
Formed: C-Br in Brc1ccccc1 (bromobenzene) 343, C-Br in OC1CCCC(Br)N1 293
ΔH = 596 - 636 = -40 kJ/mol

OCC1CCCC(Cc2ccccc2)N1 + ClCl (chlorine) → Cl (hydrogen chloride) + OCC1CCCC(Cc2ccccc2Cl)N1
Broken: H-C in OCC1CCCC(Cc2ccccc2)N1 472, Cl-Cl in ClCl (chlorine) 242
Formed: H-Cl in Cl (hydrogen chloride) 431, C-Cl in OCC1CCCC(Cc2ccccc2Cl)N1 404
ΔH = 714 - 835 = -121 kJ/mol

OCC1CCCC(S)N1 + Cl (hydrogen chloride) → OCCl + SC1CCCCN1
Broken: C-C in OCC1CCCC(S)N1 340, Cl-H in Cl (hydrogen chloride) 431
Formed: C-Cl in OCCl 348, C-H in SC1CCCCN1 386
ΔH = 771 - 734 = 37 kJ/mol